Conformers of CC(=O)c1oc(S(=O)(=O)NC(F)F)nc1S(=O)(=O)N/C=N\O, computed (gas phase, atoms numbered as in the SMILES, hydrogens last, from a machine-learned potential, ±0.1 kcal/mol)

conformer  shape                                                                                                                               energy above the lowest (kcal/mol)
1          C1-C2-C4-O5 -9°; O5-C6-S7-O8 56°; C6-S7-N10-C11 84°; S7-N10-C11-F12 121°; N14-C15-S16-O17 119°; hydrogen bond N19-H···O3 2.11 Å     0.00
2          C1-C2-C4-O5 8°; O5-C6-S7-O8 167°; C6-S7-N10-C11 -67°; S7-N10-C11-F12 -153°; N14-C15-S16-O17 -120°; hydrogen bond N19-H···O3 2.12 Å  0.11
3          C1-C2-C4-O5 -21°; O5-C6-S7-O8 9°; C6-S7-N10-C11 -74°; S7-N10-C11-F12 75°; N14-C15-S16-O17 14°                                       1.38
4          C1-C2-C4-O5 21°; O5-C6-S7-O8 40°; C6-S7-N10-C11 -80°; S7-N10-C11-F12 82°; N14-C15-S16-O17 -148°                                     1.40
5          C1-C2-C4-O5 0°; O5-C6-S7-O8 -1°; C6-S7-N10-C11 72°; S7-N10-C11-F12 168°; N14-C15-S16-O17 111°                                       1.90